**Conformers (calculated, isolated molecules, atoms numbered as in the SMILES, hydrogens last, from a machine-learned potential, ±0.1 kcal/mol)**

N[C@@H](Cl)C[C@@H]1CO1:

conformer  shape                                                                                  ΔE (kcal/mol)
1          H8-N1-C2-Cl3 -73°; N1-C2-C4-C5 -65°; C2-C4-C5-C6 139°; hydrogen bond N1-H···O7 2.23 Å  0.00
2          H8-N1-C2-Cl3 59°; N1-C2-C4-C5 64°; C2-C4-C5-C6 -98°                                    1.80
3          H8-N1-C2-Cl3 61°; N1-C2-C4-C5 -57°; C2-C4-C5-C6 -95°                                   2.01
4          H8-N1-C2-Cl3 58°; N1-C2-C4-C5 159°; C2-C4-C5-C6 17°                                    2.17

N[C@@H](Cl)C[C@H]1CO1:

conformer  shape                                                   ΔE (kcal/mol)
1          H8-N1-C2-Cl3 -63°; N1-C2-C4-C5 173°; C2-C4-C5-C6 -140°  0.00
2          H8-N1-C2-Cl3 -65°; N1-C2-C4-C5 175°; C2-C4-C5-C6 100°   0.78
3          H8-N1-C2-Cl3 -62°; N1-C2-C4-C5 63°; C2-C4-C5-C6 90°     0.83
4          H8-N1-C2-Cl3 59°; N1-C2-C4-C5 -59°; C2-C4-C5-C6 93°     0.86
5          H8-N1-C2-Cl3 54°; N1-C2-C4-C5 53°; C2-C4-C5-C6 -156°    1.08